# Electron affinities of radicals (computed, gas phase, 298.15 K, machine-learned potential, ±2 kJ/mol)

radical,anion,electron affinity (kJ/mol)
CC(C)COC(=O)[C](O)C=O,CC(C)COC(=O)[C-](O)C=O,225
CC(C)COC(=O)C([O])C=O,CC(C)COC(=O)C([O-])C=O,276